Reaction enthalpies from bond strengths, computed (gas phase, 298.15 K, bond dissociation enthalpies in kJ/mol, ±1.9 kJ/mol):

C=CCSCC(=O)OC + ClCl → COC(=O)CSCCl + C=CCl; broken C-C in C=CCSCC(=O)OC 400.7, Cl-Cl in ClCl 242.0; formed C-Cl in COC(=O)CSCCl 320.8, C-Cl in C=CCl 396.0; ΔH 642.7 - 716.8 = -74.1 kJ/mol

C=CCSCC=O + N → C=CCN + O=CCS; broken C-S in C=CCSCC=O 260.3, N-H in N 448.6; formed C-N in C=CCN 297.2, S-H in O=CCS 366.4; ΔH 708.9 - 663.6 = 45.3 kJ/mol

C=CCSCS + Br → C=CCBr + SCS; broken C-S in C=CCSCS 257.5, Br-H in Br 364.7; formed C-Br in C=CCBr 234.9, S-H in SCS 362.5; ΔH 622.2 - 597.4 = 24.8 kJ/mol